Computed bond strengths of OCc1c[nH]c(C(F)(F)F)n1 (isolated molecules, 298.15 K, ±0.5 kcal/mol)

{"bond": "C-O", "radicals_formed": "hydroxyl radical, [OH] + [CH2]c1c[nH]c(C(F)(F)F)n1", "bond_dissociation_enthalpy_kcal_per_mol": 83.6}
{"bond": "C-C", "radicals_formed": "[CH2]O + FC(F)(F)c1n[c]c[nH]1", "bond_dissociation_enthalpy_kcal_per_mol": 106.5}
{"bond": "C-C", "radicals_formed": "OCc1c[nH][c]n1 + F[C](F)F", "bond_dissociation_enthalpy_kcal_per_mol": 112.0}
{"bond": "C-F", "radicals_formed": "OCc1c[nH]c([C](F)F)n1 + fluorine atom, [F]", "bond_dissociation_enthalpy_kcal_per_mol": 119.7}
{"bond": "O-H", "radicals_formed": "[O]Cc1c[nH]c(C(F)(F)F)n1 + hydrogen atom, [H]", "bond_dissociation_enthalpy_kcal_per_mol": 105.5}
{"bond": "C-H", "radicals_formed": "O[CH]c1c[nH]c(C(F)(F)F)n1 + hydrogen atom, [H]", "bond_dissociation_enthalpy_kcal_per_mol": 83.6}
{"bond": "C-H", "radicals_formed": "OCc1[c][nH]c(C(F)(F)F)n1 + hydrogen atom, [H]", "bond_dissociation_enthalpy_kcal_per_mol": 121.3}
{"bond": "N-H", "radicals_formed": "OCC1=C[N]C(C(F)(F)F)=N1 + hydrogen atom, [H]", "bond_dissociation_enthalpy_kcal_per_mol": 96.3}